**Calculated geometry (isolated molecules, Å, at the energy minimum)**

O[C@@H](CF)OC(F)(F)F, C3H4F4O2:

13
O[C@@H](CF)OC(F)(F)F
O 1.3067 1.0829 -0.0029
C 0.0878 0.4864 0.2324
C -1.0629 1.3257 -0.2730
F -0.7967 1.6859 -1.5830
O -0.0200 -0.7789 -0.4416
C 0.4589 -1.8412 0.2263
F -0.2236 -2.0659 1.3588
F 0.3352 -2.9033 -0.5469
F 1.7369 -1.7107 0.5721
H 1.3117 1.3866 -0.9169
H -0.0013 0.3300 1.3061
H -1.9944 0.7667 -0.2495
H -1.1383 2.2358 0.3181

Rotational constants (GHz): 3.056, 0.973, 0.910

O[C@@H](COC(F)(F)F)Oc1ccccc1, C9H9F3O3:

24
O[C@@H](COC(F)(F)F)Oc1ccccc1
O 1.7032 -0.5711 -1.6552
C 0.3804 -0.3843 -1.2376
C -0.5344 -1.3433 -1.9636
O -1.8768 -0.9402 -1.6828
C -2.8236 -1.7154 -2.2225
F -2.7470 -1.7626 -3.5584
F -2.7555 -2.9810 -1.7940
F -4.0020 -1.2256 -1.8904
O 0.2160 -0.6265 0.1292
C 0.6061 0.3596 1.0061
C 0.1409 0.2176 2.3099
C 0.4799 1.1631 3.2653
C 1.2786 2.2526 2.9265
C 1.7409 2.3789 1.6245
C 1.4179 1.4320 0.6545
H 2.0058 -1.4116 -1.2988
H 0.1209 0.6470 -1.4804
H -0.3391 -1.2817 -3.0319
H -0.3640 -2.3586 -1.6040
H -0.4874 -0.6276 2.5498
H 0.1125 1.0527 4.2756
H 1.5392 2.9905 3.6707
H 2.3702 3.2140 1.3511
H 1.8171 1.5215 -0.3437

Rotational constants (GHz): 1.286, 0.259, 0.235

O[C@@H](CS)CCl, C3H7ClOS:

13
O[C@@H](CS)CCl
O -1.7057 0.0105 -0.6504
C -0.6265 0.4437 0.1520
C -0.1026 -0.6811 1.0340
S 0.4613 -2.1286 0.0962
C 0.4188 1.0568 -0.7652
Cl 1.8237 1.6783 0.1442
H -1.4253 -0.8100 -1.0736
H -1.0239 1.2230 0.8038
H -0.9223 -1.0467 1.6495
H 0.6932 -0.3351 1.6871
H 1.6341 -1.6192 -0.2982
H -0.0149 1.8896 -1.3078
H 0.7899 0.3187 -1.4717

Rotational constants (GHz): 3.040, 1.460, 1.127

O[C@@H](CS)OC(F)(F)F, C3H5F3O2S:

14
O[C@@H](CS)OC(F)(F)F
O -0.7726 -0.8383 -1.3302
C -0.2902 0.1823 -0.5478
C -1.3485 0.8176 0.3342
S -2.2339 -0.3995 1.3396
O 0.7320 -0.2889 0.3601
C 1.9864 -0.2859 -0.1154
F 2.1214 -0.9743 -1.2456
F 2.4210 0.9572 -0.3689
F 2.7765 -0.8173 0.8010
H -1.3444 -1.3805 -0.7695
H 0.1510 0.9221 -1.2133
H -0.9077 1.5848 0.9642
H -2.1034 1.2729 -0.3034
H -1.1877 -0.7523 2.0949

Rotational constants (GHz): 2.644, 0.749, 0.704

O[C@@H](CS)c1ccc(Cl)cc1, C8H9ClOS:

20
O[C@@H](CS)c1ccc(Cl)cc1
O 0.3154 1.6511 -1.6795
C 0.4452 1.2878 -0.3239
C -0.5907 2.0130 0.5358
S -0.5106 3.8165 0.3585
C 0.2570 -0.2008 -0.1948
C 0.7994 -0.8746 0.8972
C 0.5891 -2.2366 1.0727
C -0.1699 -2.9253 0.1362
Cl -0.4333 -4.6250 0.3383
C -0.7142 -2.2756 -0.9628
C -0.4994 -0.9115 -1.1229
H 0.2541 2.6131 -1.7022
H 1.4449 1.5488 0.0456
H -1.5898 1.7339 0.2009
H -0.4892 1.7352 1.5828
H 0.6822 3.9751 0.9448
H 1.4000 -0.3351 1.6191
H 1.0103 -2.7618 1.9169
H -1.2949 -2.8328 -1.6829
H -0.9058 -0.3955 -1.9798

Rotational constants (GHz): 2.824, 0.309, 0.295

O[C@@H](CS)c1ccco1, C6H8O2S:

17
O[C@@H](CS)c1ccco1
O -0.2633 -1.1042 1.9914
C 0.2126 0.0553 1.3531
C 1.7251 0.0079 1.1400
S 2.2464 -1.4475 0.1930
C -0.5119 0.2718 0.0625
C -1.5465 -0.3694 -0.5325
C -1.7692 0.3046 -1.7792
C -0.8534 1.2989 -1.8394
O -0.0705 1.2958 -0.7228
H 0.1152 -1.8519 1.5121
H -0.0011 0.8842 2.0319
H 2.2183 -0.0874 2.1056
H 2.0748 0.9146 0.6531
H 1.6483 -1.1030 -0.9544
H -2.0826 -1.2073 -0.1258
H -2.5100 0.0780 -2.5247
H -0.6322 2.0597 -2.5641

Rotational constants (GHz): 2.365, 0.982, 0.870